Calculated reaction enthalpies from bond strengths (gas phase, 298.15 K, bond dissociation enthalpies in kcal/mol, from a machine-learned potential, ±0.5 kcal/mol):

Cc1nnc(C#N)s1 + O → Cc1nnc(O)s1 + C#N: ΔH 6.5 kcal/mol
  broken: C-C in Cc1nnc(C#N)s1 128.1, O-H in O 118.6
  formed: C-O in Cc1nnc(O)s1 113.9, C-H in C#N 126.3